Bond lengths and angles of CC(C)[C@H]1CCC(=O)[C@H](F)C1, calculated (gas phase, atoms numbered as in the SMILES, hydrogens last):

bond: length (Å)
C1-C2: 1.526
C2-C3: 1.525
C2-C4: 1.537
C4-C5: 1.530
C5-C6: 1.537
C6-C7: 1.503
C7=O8: 1.210
C7-C9: 1.521
C9-F10: 1.396
C9-C11: 1.516
C11-C4: 1.531

angle: value (degrees)
C1-C2-C3: 110.1
C1-C2-C4: 113.7
C3-C2-C4: 111.5
C2-C4-C5: 114.0
C2-C4-C11: 111.6
C5-C4-C11: 109.9
C4-C5-C6: 111.4
C5-C6-C7: 108.3
C6-C7-O8: 124.5
C6-C7-C9: 114.0
O8-C7-C9: 121.2
C7-C9-F10: 108.0
C7-C9-C11: 109.3
F10-C9-C11: 108.9